Geometry (calculated, isolated molecules, Å, at the energy minimum)

24
C10H11NO2
C -2.019 -1.115 -0.208
O 2.582 2.712 1.930
C 3.323 2.474 0.718
H 3.209 0.314 0.363
C -2.127 -0.137 0.788
C 1.352 1.286 0.808
H -2.354 -3.591 -1.201
H 2.596 1.298 -0.973
C -3.075 -2.816 -1.464
C 2.686 1.238 0.110
H -2.806 -2.381 -2.428
C -1.040 0.643 1.119
H -0.698 -2.049 -1.635
N 1.336 2.091 1.808
H 1.219 -0.656 -1.046
H 3.202 3.343 0.067
C 0.189 0.471 0.461
H 4.368 2.360 0.990
O -3.148 -1.823 -0.459
C -0.810 -1.301 -0.866
H -3.078 -0.010 1.283
H -4.067 -3.250 -1.526
H -1.124 1.399 1.886
C 0.283 -0.502 -0.527

Structure: COc1ccc(C2=NOCC2)cc1

28
C8H19N
N 0.340 -0.704 4.931
H 0.624 2.313 -3.507
C -0.255 -0.996 3.631
H -1.464 0.128 -3.907
H 0.062 0.245 -4.782
H 0.219 1.188 0.103
C -0.322 -0.615 1.124
H -1.389 -0.384 1.184
H 0.265 0.823 2.614
C -0.390 -0.249 -1.385
C -0.411 -0.159 -3.886
C 0.347 -0.255 2.443
H 0.744 2.309 -1.751
H -0.839 2.228 -2.526
C 0.198 1.893 -2.596
H 1.309 0.066 -2.638
C 0.257 0.370 -2.623
H -0.177 -2.072 3.462
H -1.322 -0.773 3.694
H -0.360 -1.247 -3.937
H -0.251 -1.695 0.964
H 1.329 -0.915 4.915
H -0.388 -1.338 -1.496
H -1.442 0.054 -1.349
H 1.351 -0.128 -0.131
H 0.265 0.285 5.131
C 0.284 0.111 -0.068
H 1.416 -0.481 2.385

Structure: CC(C)CCCCCN

25
C5H13N3O3S
N -0.329 -1.818 -0.390
C 0.092 -2.481 1.901
N 0.467 1.518 1.570
H 0.940 2.250 2.082
H 0.598 -3.322 1.433
H 0.420 -2.448 -0.621
H -0.246 2.494 -1.603
C -0.660 -1.625 0.917
O -1.497 -0.811 1.270
C -0.830 -0.987 -1.444
S 0.512 -0.066 -2.201
C 0.396 2.214 -0.770
O -0.066 0.678 -3.272
O 1.537 -1.040 -2.417
H -1.571 -0.301 -1.043
H 1.551 0.540 -0.334
H 0.834 -1.855 2.396
H -0.819 3.047 0.782
C -0.392 2.074 0.523
H -0.096 0.995 2.227
H -0.604 -2.841 2.653
H 1.154 2.991 -0.663
N 1.094 0.981 -1.122
H -1.219 1.382 0.383
H -1.266 -1.568 -2.256

Structure: CC(=O)NCS(=O)(=O)NCCN

22
C7H12O2Si
C 2.045 0.384 0.396
Si -1.509 0.593 -1.675
H 0.884 0.432 -2.124
O 2.005 1.698 0.057
H -1.881 -0.764 -2.114
H -1.088 -2.313 0.134
C 0.792 -0.313 -0.117
H 1.046 2.707 -1.445
C -1.148 -1.645 0.982
C -0.003 -1.650 1.958
H 0.827 -2.313 1.763
H -0.226 -1.495 3.002
C 0.799 1.988 -0.670
C 0.312 0.645 -1.216
C -0.181 -0.493 1.025
H -0.551 0.425 1.464
O 2.947 -0.089 1.022
H -2.354 1.002 -0.537
H -1.731 1.538 -2.789
H 1.071 -1.293 -0.503
H 0.087 2.441 0.024
H -2.144 -1.484 1.363

Structure: O=C1OC[C@H]([SiH3])[C@@H]1C1CC1